## Reaction enthalpies from bond strengths (calculated, gas phase, 298.15 K, bond dissociation enthalpies in kJ/mol, from a machine-learned potential, ±2 kJ/mol)

NCCC=Cc1cccc(Cc2ccccc2)c1 + N (ammonia) → NCC=Cc1cccc(Cc2ccccc2)c1 + CN (methylamine): ΔH 50.6 kJ/mol
  broken: C-C in NCCC=Cc1cccc(Cc2ccccc2)c1 267.4, N-H in N (ammonia) 448.6
  formed: C-N in NCC=Cc1cccc(Cc2ccccc2)c1 277.6, C-H in CN (methylamine) 387.8

CC(C)c1cc(CO)ccn1 + ClCl (chlorine) → CCl (chloromethane) + CC(Cl)c1cc(CO)ccn1: ΔH -87.4 kJ/mol
  broken: C-C in CC(C)c1cc(CO)ccn1 324.3, Cl-Cl in ClCl (chlorine) 242.0
  formed: C-Cl in CCl (chloromethane) 349.7, C-Cl in CC(Cl)c1cc(CO)ccn1 304.0

COP(=O)(OC)OC(C)CC(C)=O + C (methane) → COP(=O)(OC)OC (trimethyl phosphate) + CCCC(C)=O: ΔH 46.3 kJ/mol
  broken: O-C in COP(=O)(OC)OC(C)CC(C)=O 398.1, C-H in C (methane) 438.0
  formed: O-C in COP(=O)(OC)OC (trimethyl phosphate) 376.0, C-H in CCCC(C)=O 413.8

CC(=O)OCOc1ccccc1 + C (methane) → COC(C)=O (methyl acetate) + COc1ccccc1 (anisole): ΔH 39.3 kJ/mol
  broken: O-C in CC(=O)OCOc1ccccc1 374.2, C-H in C (methane) 438.0
  formed: O-C in COC(C)=O (methyl acetate) 364.8, C-H in COc1ccccc1 (anisole) 408.1

C#CCC(Cl)Cl + F (hydrogen fluoride) → C#CCC(F)Cl + Cl (hydrogen chloride): ΔH 4.2 kJ/mol
  broken: C-Cl in C#CCC(Cl)Cl 332.3, F-H in F (hydrogen fluoride) 570.3
  formed: C-F in C#CCC(F)Cl 467.3, Cl-H in Cl (hydrogen chloride) 431.1